Reaction energies (calculated, isolated molecules, 298.15 K, from a machine-learned potential, ±0.8 kcal/mol):

reaction	type	reaction enthalpy (kcal/mol)	Gibbs energy of reaction (kcal/mol)
NC(=O)CC(=O)N=COc1ccccc1 + O[N+](=O)[O-] -> NC(=O)CC(=O)N=COc1ccccc1[N+](=O)[O-] + O	nitration of the aromatic ring with nitric acid	-25.7	-23.9
NC(=O)CC(=O)N=COc1ccccc1 + C -> CCC(=O)N=COc1ccccc1 + NC=O	exchange of groups with methane	9.0	5.8
NCCOC(=O)C(O)C1CC1 + ClCl -> NCCOC(=O)C(O)C1(Cl)CC1 + Cl	chlorination of a saturated carbon	-29.1	-27.8
NCCOC(=O)C(O)C1CC1 + C -> CC(=O)OCCN + OCC1CC1	exchange of groups with methane	5.4	1.8